# Calculated bond dissociation enthalpies of C=C(COC=CCF)OC (gas phase, 298.15 K, ±0.5 kcal/mol)

bond: radicals formed; bond dissociation enthalpy (kcal/mol)
C-H: [CH]=C(COC=CCF)OC + hydrogen atom ([H]); 114.0
C-H: C=C(COC=[C]CF)OC + hydrogen atom ([H]); 111.7
C-H: C=C(CO[C]=CCF)OC + hydrogen atom ([H]); 110.4
C-C: [CH]=COCC(=C)OC + [CH2]F; 104.4
C-O: C=[C]COC=CCF + methoxy radical (C[O]); 101.5
C-O: C=C(C[O])OC + [CH]=CCF; 101.1
C-C: C=[C]OC + [CH2]OC=CCF; 99.7
C-H: [CH2]OC(=C)COC=CCF + hydrogen atom ([H]); 98.8
C-F: [CH2]C=COCC(=C)OC + fluorine atom ([F]); 97.0
C-H: C=C([CH]OC=CCF)OC + hydrogen atom ([H]); 88.3
C-H: C=C(COC=C[CH]F)OC + hydrogen atom ([H]); 85.7
C-O: C=C([O])COC=CCF + methyl radical ([CH3]); 63.0
C-O: [CH2]C(=C)OC + [O]C=CCF; 52.4